# Calculated conformers (isolated molecules, atoms numbered as in the SMILES, hydrogens last, ±0.004 eV)

## CCOCCOc1nnnn1CO

conformer: shape, relative energy (eV)
1: C1-C2-O3-C4 180°; C2-O3-C4-C5 -177°; O3-C4-C5-O6 -57°; C4-C5-O6-C7 -67°; C5-O6-C7-N8 -40°; hydrogen bond O13-H···O3 1.96 Å, 0.000
2: C1-C2-O3-C4 83°; C2-O3-C4-C5 83°; O3-C4-C5-O6 53°; C4-C5-O6-C7 66°; C5-O6-C7-N8 45°; hydrogen bond O13-H···O3 1.88 Å, 0.115
3: C1-C2-O3-C4 -179°; C2-O3-C4-C5 -179°; O3-C4-C5-O6 65°; C4-C5-O6-C7 77°; C5-O6-C7-N8 6°, 0.134
4: C1-C2-O3-C4 179°; C2-O3-C4-C5 180°; O3-C4-C5-O6 68°; C4-C5-O6-C7 176°; C5-O6-C7-N8 -6°, 0.157
5: C1-C2-O3-C4 179°; C2-O3-C4-C5 179°; O3-C4-C5-O6 180°; C4-C5-O6-C7 180°; C5-O6-C7-N8 -1°, 0.161

## CC/N=C/C=C/[SiH3]

1: C1-C2-N3-C4 119°; N3-C4-C5-C6 180°, 0.000
2: C1-C2-N3-C4 -119°; N3-C4-C5-C6 -1°, 0.110
3: C1-C2-N3-C4 117°; N3-C4-C5-C6 -8°, 0.112

## CC/N=C\C=C/[SiH3]

1: C1-C2-N3-C4 90°; N3-C4-C5-C6 178°, 0.000
2: C1-C2-N3-C4 180°; N3-C4-C5-C6 179°, 0.002
3: C1-C2-N3-C4 133°; N3-C4-C5-C6 59°, 0.085

## C=CCCC(=O)CCC(C)=O

1: C1-C2-C3-C4 -116°; C2-C3-C4-C5 -68°; C3-C4-C5-O6 -11°; C4-C5-C7-C8 155°; C5-C7-C8-C9 -64°, 0.000
2: C1-C2-C3-C4 119°; C2-C3-C4-C5 178°; C3-C4-C5-O6 -6°; C4-C5-C7-C8 158°; C5-C7-C8-C9 -65°, 0.009
3: C1-C2-C3-C4 120°; C2-C3-C4-C5 72°; C3-C4-C5-O6 0°; C4-C5-C7-C8 152°; C5-C7-C8-C9 -65°, 0.019
4: C1-C2-C3-C4 116°; C2-C3-C4-C5 -69°; C3-C4-C5-O6 94°; C4-C5-C7-C8 165°; C5-C7-C8-C9 -67°, 0.036
5: C1-C2-C3-C4 -4°; C2-C3-C4-C5 -64°; C3-C4-C5-O6 139°; C4-C5-C7-C8 -169°; C5-C7-C8-C9 65°, 0.037

## CC(C)[C@@H]1[C@@H](CC(=O)c2ccnc3ccccc23)C[C@H]1Br

1: C1-C2-C4-C5 172°; C4-C5-C6-C7 173°; C5-C6-C7-O8 8°; C6-C7-C9-C10 -32°, 0.000
2: C1-C2-C4-C5 -65°; C4-C5-C6-C7 174°; C5-C6-C7-O8 92°; C6-C7-C9-C10 -49°, 0.018
3: C1-C2-C4-C5 47°; C4-C5-C6-C7 -74°; C5-C6-C7-O8 -19°; C6-C7-C9-C10 31°, 0.035
4: C1-C2-C4-C5 -67°; C4-C5-C6-C7 47°; C5-C6-C7-O8 76°; C6-C7-C9-C10 124°, 0.057
5: C1-C2-C4-C5 171°; C4-C5-C6-C7 64°; C5-C6-C7-O8 97°; C6-C7-C9-C10 122°, 0.060

## CC(C)[C@@H]1[C@H](CC(=O)c2ccnc3ccccc23)C[C@@H]1Br

1: C1-C2-C4-C5 173°; C4-C5-C6-C7 -171°; C5-C6-C7-O8 -4°; C6-C7-C9-C10 -38°, 0.000
2: C1-C2-C4-C5 173°; C4-C5-C6-C7 -170°; C5-C6-C7-O8 -40°; C6-C7-C9-C10 -136°, 0.084
3: C1-C2-C4-C5 167°; C4-C5-C6-C7 87°; C5-C6-C7-O8 41°; C6-C7-C9-C10 139°, 0.089